# Calculated reaction energies (isolated molecules, 298.15 K, ±2 to 6 kJ/mol)

reaction: type; reaction enthalpy (kJ/mol); Gibbs energy of reaction (kJ/mol)
Nc1nnoc1S(=O)c1nnn[nH]1 + water (O) = Nc1nnoc1Sc1nnn[nH]1 + hydrogen peroxide (OO): reverse of the oxidation of the sulfur atom with hydrogen peroxide; 167; 163
CCS(=O)(=O)c1nc(N)no1 + FCF = Nc1noc(S(=O)(=O)CC(F)F)n1 + methane (C): reverse of the exchange of groups with methane; -13; -5
CC(F)F + CS(=O)(=O)c1nc(N)no1 = Nc1noc(S(=O)(=O)CC(F)F)n1 + methane (C): reverse of the exchange of groups with methane; 13; 23
Nc1noc(S(=O)(=O)C(Cl)C(F)F)n1 + hydrogen chloride (Cl) = Nc1noc(S(=O)(=O)CC(F)F)n1 + chlorine (ClCl): reverse of the chlorination of a saturated carbon; 85; 82
Nc1noc(S(=O)(=O)CC(F)(F)Cl)n1 + hydrogen chloride (Cl) = Nc1noc(S(=O)(=O)CC(F)F)n1 + chlorine (ClCl): reverse of the chlorination of a saturated carbon; 111; 105
Nc1oc(Cl)nc1OC(N)O + hydrogen chloride (Cl) = Nc1oc(Cl)nc1OC(N)Cl + water (O): reverse of the exchange of chlorine for hydroxyl; 12; 3
Nc1oc(Cl)nc1OC(N)(Cl)Cl + hydrogen chloride (Cl) = Nc1oc(Cl)nc1OC(N)Cl + chlorine (ClCl): reverse of the chlorination of a saturated carbon; 103; 99
Cc1nnoc1N + O=CNCCCO = Nc1onnc1C(=O)NCCCO + methane (C): reverse of the exchange of groups with methane; -85; -69
NCCCO + Nc1onnc1C(=O)O = Nc1onnc1C(=O)NCCCO + water (O): reverse of the hydrolysis of the C(=O)-N bond; -54; -45
Nc1onnc1C(=O)NC(Cl)CCO + hydrogen chloride (Cl) = Nc1onnc1C(=O)NCCCO + chlorine (ClCl): reverse of the chlorination of a saturated carbon; 123; 120
Nc1onnc1C(=O)NCCC=O + hydrogen ([H][H]) = Nc1onnc1C(=O)NCCCO: reverse of the loss of hydrogen from the alcohol; -82; -42
Nc1scc2c1C(C#CC(F)F)CNC(Cl)(C(=O)O)C2 + hydrogen chloride (Cl) = Nc1scc2c1C(C#CC(F)F)CNC(C(=O)O)C2 + chlorine (ClCl): reverse of the chlorination of a saturated carbon; 136; 132
Nc1scc2c1C(C#CC(F)F)CNCC2 + carbon dioxide (O=C=O) = Nc1scc2c1C(C#CC(F)F)CNC(C(=O)O)C2: reverse of the loss of carbon dioxide; 25; 71
CNC(=O)C1Cc2csc(N)c2C(C#CC(F)F)CN1 + water (O) = Nc1scc2c1C(C#CC(F)F)CNC(C(=O)O)C2 + methylamine (CN): reverse of the condensation of the acid with methylamine; 36; 32
difluoromethylacetylene (C#CC(F)F) + CC1CNC(C(=O)O)Cc2csc(N)c21 = Nc1scc2c1C(C#CC(F)F)CNC(C(=O)O)C2 + methane (C): reverse of the exchange of groups with methane; -27; -19
Nc1nnsc1N + 2 water (O) = Nc1snnc1[N+](=O)[O-] + 3 hydrogen ([H][H]): reverse of the reduction of the nitro group with hydrogen; 464; 451
O=C(Br)n1nnc([N+](=O)[O-])n1 + water (O) = O=C(Br)n1ncnn1 + nitric acid (O[N+](=O)[O-]): reverse of the nitration of the aromatic ring with nitric acid; 64; 59
O=C(Br)n1nnc(Cl)n1 + hydrogen chloride (Cl) = O=C(Br)n1ncnn1 + chlorine (ClCl): reverse of the chlorination of the aromatic ring; 102; 99
O=C(Cl)n1ncnn1 + hydrogen bromide (Br) = O=C(Br)n1ncnn1 + hydrogen chloride (Cl): reverse of the exchange of bromine for chlorine; -3; -2
COC(O)(C#Cc1cccc2ccc(CO)cc12)n1nnc(F)n1 = O=C(C#Cc1cccc2ccc(CO)cc12)n1nnc(F)n1 + methanol (CO): reverse of the addition of methanol to the carbonyl group; 31; -23
methanol (CO) + Cc1ccc2cccc(C#CC(=O)n3nnc(F)n3)c2c1 = O=C(C#Cc1cccc2ccc(CO)cc12)n1nnc(F)n1 + methane (C): reverse of the exchange of groups with methane; -21; -10
O=C(C#Cc1cccc2ccc(C(O)Cl)cc12)n1nnc(F)n1 + hydrogen chloride (Cl) = O=C(C#Cc1cccc2ccc(CO)cc12)n1nnc(F)n1 + chlorine (ClCl): reverse of the chlorination of a saturated carbon; 141; 136
O=Cc1ccc2cccc(C#CC(=O)n3nnc(F)n3)c2c1 + hydrogen ([H][H]) = O=C(C#Cc1cccc2ccc(CO)cc12)n1nnc(F)n1: reverse of the loss of hydrogen from the alcohol; -57; -23
CC(F)F + O=C(CBr)n1ccc2cnc([N+](=O)[O-])nc21 = O=C(C(Br)C(F)F)n1ccc2cnc([N+](=O)[O-])nc21 + methane (C): reverse of the exchange of groups with methane; 7; 17
O=C(C(Cl)C(F)F)n1ccc2cnc([N+](=O)[O-])nc21 + hydrogen bromide (Br) = O=C(C(Br)C(F)F)n1ccc2cnc([N+](=O)[O-])nc21 + hydrogen chloride (Cl): reverse of the exchange of bromine for chlorine; -13; -12
O=C(C(Br)C(F)F)n1cc(Cl)c2cnc([N+](=O)[O-])nc21 + hydrogen chloride (Cl) = O=C(C(Br)C(F)F)n1ccc2cnc([N+](=O)[O-])nc21 + chlorine (ClCl): reverse of the chlorination of the aromatic ring; 105; 103
CC(=O)n1ccc2cnc([N+](=O)[O-])nc21 + FC(F)CBr = O=C(C(Br)C(F)F)n1ccc2cnc([N+](=O)[O-])nc21 + methane (C): reverse of the exchange of groups with methane; 9; 23
COC(O)(C(c1conn1)S(=O)(=O)Nc1nncc(F)n1)n1cnnc1 = O=C(C(c1conn1)S(=O)(=O)Nc1nncc(F)n1)n1cnnc1 + methanol (CO): reverse of the addition of methanol to the carbonyl group; 12; -45
O=C(C(c1conn1)S(=O)(=O)Nc1nnc([N+](=O)[O-])c(F)n1)n1cnnc1 + water (O) = O=C(C(c1conn1)S(=O)(=O)Nc1nncc(F)n1)n1cnnc1 + nitric acid (O[N+](=O)[O-]): reverse of the nitration of the aromatic ring with nitric acid; 67; 60
O=C(C(c1conn1)S(=O)(=O)Nc1nncc(F)n1)n1cnnc1Cl + hydrogen chloride (Cl) = O=C(C(c1conn1)S(=O)(=O)Nc1nncc(F)n1)n1cnnc1 + chlorine (ClCl): reverse of the chlorination of the aromatic ring; 92; 88
O=S(=O)(Nc1nncc(F)n1)C(C(=NO)n1cnnc1)c1conn1 + water (O) = O=C(C(c1conn1)S(=O)(=O)Nc1nncc(F)n1)n1cnnc1 + hydroxylamine (NO): reverse of the oxime formation; 14; 7